Bonds broken and formed (computed, gas phase, 298.15 K, bond dissociation enthalpies in kJ/mol, machine-learned potential, ±2 kJ/mol):

COC(=O)N1CCN(Cl)CC1 + methane, C → ethane, CC + O=C(O)N1CCN(Cl)CC1: ΔH -33.4 kJ/mol
  broken: C-O in COC(=O)N1CCN(Cl)CC1 359.5, C-H in methane, C 438.0
  formed: C-C in ethane, CC 376.5, O-H in O=C(O)N1CCN(Cl)CC1 454.4

CS(=O)C=CC=CC(C)(C)C + methane, C → neopentane, CC(C)(C)C + C=CC=CS(C)=O: ΔH 19.7 kJ/mol
  broken: C-C in CS(=O)C=CC=CC(C)(C)C 417.7, C-H in methane, C 438.0
  formed: C-C in neopentane, CC(C)(C)C 366.4, C-H in C=CC=CS(C)=O 469.6

COc1ncc(C(F)(F)F)cn1 + ammonia, N → COc1ncc(N)cn1 + fluoroform, FC(F)F: ΔH 34.1 kJ/mol
  broken: C-C in COc1ncc(C(F)(F)F)cn1 468.1, N-H in ammonia, N 448.6
  formed: C-N in COc1ncc(N)cn1 436.5, C-H in fluoroform, FC(F)F 446.1

CC(=O)OCCCC(F)(F)F + bromine, BrBr → hydrogen bromide, Br + CC(=O)OCC(Br)CC(F)(F)F: ΔH -37.7 kJ/mol
  broken: H-C in CC(=O)OCCCC(F)(F)F 423.1, Br-Br in bromine, BrBr 192.5
  formed: H-Br in hydrogen bromide, Br 364.7, C-Br in CC(=O)OCC(Br)CC(F)(F)F 288.6